Geometry, calculated (gas phase, Å, at the energy minimum)

23
C8H13NO
C 2.65 -0.33 -2.36
H 1.01 0.51 -0.62
C -0.62 0.52 2.10
H -1.61 -0.84 3.55
H -1.69 2.14 1.22
H -0.02 -1.28 0.94
C -1.46 -0.66 2.50
H 2.99 0.37 -1.61
C -0.91 0.08 -1.26
H -0.10 1.91 0.56
H -1.39 -0.44 -2.08
C -1.60 0.62 -0.25
H -0.20 1.09 2.92
O 0.57 -0.92 -3.38
N 0.48 0.13 -1.37
C -0.99 1.37 0.90
H 3.03 -1.32 -2.13
C -0.08 -0.87 1.94
C 1.14 -0.41 -2.45
H -2.67 0.49 -0.26
H 0.71 -1.19 2.61
H 3.04 -0.04 -3.34
H -2.29 -0.93 1.86
SMILES: CC(=O)N/C=C\CC1CC1